# Enthalpies of homolysis (computed, isolated molecules, 298.15 K, machine-learned potential, ±0.5 kcal/mol)

## CC(=O)CCC(CC=O)c1ccco1

| bond | radicals formed | enthalpy of homolysis (kcal/mol) |
| --- | --- | --- |
| C-C | methyl radical ([CH3]) + O=[C]CCC(CC=O)c1ccco1 | 85.0 |
| C-C | acetyl radical (C[C]=O) + [CH2]CC(CC=O)c1ccco1 | 84.9 |
| C-C | [CH2]C(C)=O + [CH2]C(CC=O)c1ccco1 | 86.0 |
| C-C | [CH2]CC(C)=O + O=CC[CH]c1ccco1 | 74.7 |
| C-C | CC(=O)CC[CH]c1ccco1 + [CH2]C=O | 67.7 |
| C-C | [CH2]C(CCC(C)=O)c1ccco1 + formyl radical ([CH]=O) | 85.3 |
| C-C | CC(=O)CC[CH]CC=O + [c]1ccco1 | 112.5 |
| C-H | [CH2]C(=O)CCC(CC=O)c1ccco1 + hydrogen atom ([H]) | 97.5 |
| C-H | CC(=O)[CH]CC(CC=O)c1ccco1 + hydrogen atom ([H]) | 91.8 |
| C-H | CC(=O)C[CH]C(CC=O)c1ccco1 + hydrogen atom ([H]) | 98.9 |
| C-H | CC(=O)CC[C](CC=O)c1ccco1 + hydrogen atom ([H]) | 83.8 |
| C-H | CC(=O)CCC([CH]C=O)c1ccco1 + hydrogen atom ([H]) | 90.4 |
| C-H | CC(=O)CCC(C[C]=O)c1ccco1 + hydrogen atom ([H]) | 89.9 |
| C-H | CC(=O)CCC(CC=O)c1[c]cco1 + hydrogen atom ([H]) | 119.9 |
| C-H | CC(=O)CCC(CC=O)c1c[c]co1 + hydrogen atom ([H]) | 119.8 |
| C-H | CC(=O)CCC(CC=O)c1cc[c]o1 + hydrogen atom ([H]) | 119.7 |

## CN(C)c1cccc(Cl)c1C#Cc1cccnn1

| bond | radicals formed | enthalpy of homolysis (kcal/mol) |
| --- | --- | --- |
| C-N | methyl radical ([CH3]) + C[N]c1cccc(Cl)c1C#Cc1cccnn1 | 71.3 |
| C-N | C[N]C + Clc1ccc[c]c1C#Cc1cccnn1 | 96.2 |
| C-Cl | CN(C)c1ccc[c]c1C#Cc1cccnn1 + chlorine atom ([Cl]) | 97.0 |
| C-C | CN(C)c1[c]c(Cl)ccc1 + [C]#Cc1cccnn1 | 140.8 |
| C-C | [C]#Cc1c(Cl)cccc1N(C)C + [c]1cccnn1 | 129.0 |
| C-H | [CH2]N(C)c1cccc(Cl)c1C#Cc1cccnn1 + hydrogen atom ([H]) | 90.6 |
| C-H | CN(C)c1[c]ccc(Cl)c1C#Cc1cccnn1 + hydrogen atom ([H]) | 112.7 |
| C-H | CN(C)c1c[c]cc(Cl)c1C#Cc1cccnn1 + hydrogen atom ([H]) | 112.5 |
| C-H | CN(C)c1cc[c]c(Cl)c1C#Cc1cccnn1 + hydrogen atom ([H]) | 115.2 |
| C-H | CN(C)c1cccc(Cl)c1C#Cc1[c]ccnn1 + hydrogen atom ([H]) | 112.3 |
| C-H | CN(C)c1cccc(Cl)c1C#Cc1c[c]cnn1 + hydrogen atom ([H]) | 111.4 |
| C-H | CN(C)c1cccc(Cl)c1C#Cc1cc[c]nn1 + hydrogen atom ([H]) | 109.2 |

## SC1COC(Br)C1

| bond | radicals formed | enthalpy of homolysis (kcal/mol) |
| --- | --- | --- |
| C-S | sulfanyl radical ([SH]) + BrC1C[CH]CO1 | 72.3 |
| C-Br | SC1C[CH]OC1 + bromine atom ([Br]) | 68.6 |
| S-H | [S]C1COC(Br)C1 + hydrogen atom ([H]) | 87.8 |
| C-H | S[C]1COC(Br)C1 + hydrogen atom ([H]) | 93.2 |
| C-H | SC1[CH]OC(Br)C1 + hydrogen atom ([H]) | 95.0 |
| C-H | SC1CO[C](Br)C1 + hydrogen atom ([H]) | 96.9 |
| C-H | SC1[CH]C(Br)OC1 + hydrogen atom ([H]) | 94.7 |

## CC(=S)OCC(F)(F)F

| bond | radicals formed | enthalpy of homolysis (kcal/mol) |
| --- | --- | --- |
| C-C | methyl radical ([CH3]) + FC(F)(F)CO[C]=S | 92.4 |
| C-O | C[C]=S + [O]CC(F)(F)F | 95.0 |
| C-O | CC([O])=S + [CH2]C(F)(F)F | 62.6 |
| C-C | [CH2]OC(C)=S + F[C](F)F | 96.0 |
| C-F | CC(=S)OC[C](F)F + fluorine atom ([F]) | 126.8 |
| C-H | [CH2]C(=S)OCC(F)(F)F + hydrogen atom ([H]) | 91.4 |
| C-H | CC(=S)O[CH]C(F)(F)F + hydrogen atom ([H]) | 100.2 |